Relaxed molecules, calculated positions (bohr). Atoms in no particular order

18
C4H9N3O2
H -2.105 -3.609 1.124
C 1.437 1.595 1.081
H 2.065 -1.600 3.625
C -0.502 -2.484 0.506
C -0.627 1.913 -0.903
H -0.951 -0.187 3.854
H 0.936 -3.736 -0.256
H 5.208 0.755 1.122
H -2.251 2.947 -0.159
O -4.292 -3.298 -2.745
O -4.410 0.683 -3.831
H 0.026 2.865 -2.604
N 3.822 1.005 -0.170
H 4.366 2.442 -1.306
N -1.311 -0.698 -1.446
N -3.475 -1.132 -2.733
H 1.521 3.268 2.292
C 0.545 -0.729 2.547

Bonds of each atom but hydrogen, with their lengths:
C2: C5 2.881, N13 2.757, H17 2.067, C18 2.889
C4: H1 2.054, H7 2.053, N15 2.767, C18 2.888
C5: C2 2.881, H9 2.064, H12 2.056, N15 2.753
O10: N16 2.315
O11: N16 2.318
N13: C2 2.757, H8 1.911, H14 1.911
N15: C4 2.767, C5 2.753, N16 2.555
N16: O10 2.315, O11 2.318, N15 2.555
C18: C2 2.889, H3 2.057, C4 2.888, H6 2.059

Double bond: O11=N16

SMILES: N[C@@H]1CCN([N+](=O)[O-])C1

Atoms in the order of the SMILES: N13, C2, C18, C4, N15, N16, O11, O10, C5

---

30
C13H16O
H -4.260 0.477 2.027
C 2.887 -4.159 -1.628
C -1.745 5.316 -1.364
H 1.405 -5.556 -1.833
H 3.310 -3.874 -5.805
C 0.338 -1.167 3.730
H 1.396 0.426 4.493
C -6.182 3.907 1.045
C 2.079 -3.462 3.244
H -7.904 3.346 1.992
C -3.808 6.925 -1.362
H 3.695 -3.722 4.482
H 0.001 5.822 -2.295
C 2.578 -2.405 0.561
H 5.750 -6.890 -3.062
H 7.062 -4.232 -1.313
C 4.037 -3.177 -4.031
H 4.148 -1.065 0.635
C -4.119 2.267 1.062
H 1.007 -5.218 3.155
C -6.047 6.232 -0.158
C 0.121 -0.901 0.840
C -1.897 2.976 -0.155
H -3.673 8.732 -2.308
H -7.655 7.487 -0.160
O 0.223 1.522 -0.265
H 4.615 -1.220 -4.045
H -1.376 -1.449 4.826
C 5.498 -4.982 -2.391
H -1.487 -1.964 0.090

Bonds of each atom but hydrogen, with their lengths:
C2: H4 2.047, C14 2.822, C17 2.839, C29 2.842
C3: C11 2.616, H13 2.042, C23 2.638
C6: H7 2.059, C9 2.921, C22 2.910, H28 2.054
C8: H10 2.044, C19 2.635, C21 2.621
C9: C6 2.921, H12 2.052, C14 2.927, H20 2.059
C11: C3 2.616, C21 2.635, H24 2.044
C14: C2 2.822, C9 2.927, H18 2.065, C22 2.894
C17: C2 2.839, H5 2.040, H27 2.041, C29 2.843
C19: H1 2.038, C8 2.635, C23 2.631
C21: C8 2.621, C11 2.635, H25 2.040
C22: C6 2.910, C14 2.894, O26 2.665, H30 2.068
C23: C3 2.638, C19 2.631, O26 2.573
O26: C22 2.665, C23 2.573
C29: C2 2.842, H15 2.038, H16 2.042, C17 2.843

Aromatic bonds: C3:C11, C3:C23, C8:C19, C8:C21, C11:C21, C19:C23

SMILES: c1ccc(O[C@@H]2CC[C@H]2C2CC2)cc1

Atoms in the order of the SMILES: C21, C8, C19, C23, O26, C22, C6, C9, C14, C2, C29, C17, C3, C11

---

27
C14H11NO
H 3.557 -3.600 -4.110
C 0.828 -0.964 -2.664
C -3.766 1.131 0.723
C 5.325 -0.481 -2.206
H 0.718 -2.069 2.480
H 6.569 2.832 -0.226
C -4.592 -3.815 5.105
C 3.254 -1.855 -3.095
C -1.192 -2.350 3.109
H -0.962 -5.587 5.853
H -0.784 -2.031 -3.325
H -1.680 6.109 -2.002
C 0.431 1.290 -1.350
N 9.870 -2.139 -2.979
C -3.263 -0.991 2.376
H -2.767 4.142 -4.435
H -5.658 1.892 0.900
O -5.356 -1.885 3.607
H -6.042 -4.722 6.197
C -2.067 -4.185 4.881
C 7.839 -1.400 -2.634
H -4.860 5.079 -1.994
C 4.956 1.783 -0.906
H 2.230 4.406 0.522
C -2.169 2.237 -0.912
C 2.519 2.659 -0.497
C -2.928 4.520 -2.415

Bonds of each atom but hydrogen, with their lengths:
C2: C8 2.620, H11 2.043, C13 2.639
C3: C15 2.736, H17 2.047, C25 2.539
C4: C8 2.640, C21 2.711, C23 2.637
C7: O18 2.560, H19 2.029, C20 2.562
C8: H1 2.041, C2 2.620, C4 2.640
C9: H5 2.030, C15 2.583, C20 2.697
C13: C2 2.639, C25 2.802, C26 2.638
N14: C21 2.189
C15: C3 2.736, C9 2.583, O18 2.588
O18: C7 2.560, C15 2.588
C20: C7 2.562, C9 2.697, H10 2.033
C21: C4 2.711, N14 2.189
C23: C4 2.637, H6 2.041, C26 2.622
C25: C3 2.539, C13 2.802, C27 2.837
C26: C13 2.638, C23 2.622, H24 2.043
C27: H12 2.062, H16 2.061, H22 2.055, C25 2.837

Double bond: C3=C25
Triple bond: N14#C21
Aromatic bonds: C2:C8, C2:C13, C4:C8, C4:C23, C7:O18, C7:C20, C9:C15, C9:C20, C13:C26, C15:O18, C23:C26

SMILES: C/C(=C/c1ccco1)c1ccc(C#N)cc1

Atoms in the order of the SMILES: C27, C25, C3, C15, C9, C20, C7, O18, C13, C2, C8, C4, C21, N14, C23, C26

---

22
C9H11NO
H -5.876 3.798 -3.959
H 0.884 -4.672 2.036
H 3.830 -3.244 1.310
C 2.278 -0.243 -2.641
H -1.677 5.131 2.699
O 3.031 0.338 4.334
N -1.183 -0.618 4.082
C -4.659 3.674 -2.370
H 0.335 3.070 1.042
C 1.365 -0.898 3.376
H -1.255 -1.940 -1.227
C -2.482 1.255 3.345
C 1.801 -2.931 1.425
H 0.963 -3.385 -5.106
C 0.780 -2.108 -1.112
C 2.103 -2.958 -3.470
H 3.762 -4.123 -3.245
H -4.430 1.373 3.989
H 1.255 1.155 -3.719
H 4.053 0.391 -1.856
C -1.613 3.366 1.632
C -3.267 3.569 -0.569

Bonds of each atom but hydrogen, with their lengths:
C4: C15 2.839, C16 2.844, H19 2.040, H20 2.042
O6: C10 2.285
N7: C10 2.659, C12 2.396
C8: H1 2.005, C22 2.279
C10: O6 2.285, N7 2.659, C13 2.851
C12: N7 2.396, H18 2.055, C21 2.854
C13: H2 2.060, H3 2.056, C10 2.851, C15 2.856
C15: C4 2.839, H11 2.045, C13 2.856, C16 2.834
C16: C4 2.844, H14 2.039, C15 2.834, H17 2.040
C21: H5 2.063, H9 2.057, C12 2.854, C22 2.761
C22: C8 2.279, C21 2.761

Double bonds: O6=C10, N7=C12
Triple bond: C8#C22

SMILES: C#CC/C=N\C(=O)CC1CC1

Atoms in the order of the SMILES: C8, C22, C21, C12, N7, C10, O6, C13, C15, C16, C4

---

19
C8H9ClO
H 3.353 0.643 -4.707
H 5.101 -1.047 -1.232
H -4.449 -4.045 6.179
H 4.411 -3.417 2.604
H -3.511 -1.178 7.591
Cl 4.221 4.398 -2.578
C -0.086 2.809 -4.782
H 0.330 3.984 -6.401
C -1.414 -2.206 4.373
H -4.016 3.141 -5.094
C 2.172 1.781 -3.458
C -3.774 -2.140 5.792
C 3.301 -1.009 -0.267
C -2.448 2.347 -4.058
H -5.231 -1.141 4.738
C 0.549 -2.239 3.205
C 2.878 -2.290 1.868
H -2.846 1.187 -2.429
O 1.454 0.425 -1.344

Bonds of each atom but hydrogen, with their lengths:
Cl6: C11 3.438
C7: H8 2.043, C11 2.812, C14 2.513
C9: C12 2.755, C16 2.284
C11: H1 2.062, Cl6 3.438, C7 2.812, O19 2.612
C12: H3 2.058, H5 2.057, C9 2.755, H15 2.057
C13: H2 2.043, C17 2.525, O19 2.574
C14: C7 2.513, H10 2.040, H18 2.039
C16: C9 2.284, C17 2.686
C17: H4 2.040, C13 2.525, C16 2.686
O19: C11 2.612, C13 2.574

Double bonds: C7=C14, C13=C17
Triple bond: C9#C16

SMILES: C=C[C@@H](Cl)O/C=C\C#CC

Atoms in the order of the SMILES: C14, C7, C11, Cl6, O19, C13, C17, C16, C9, C12

---

26
C9H13BO3
H -4.186 -0.822 0.314
B -0.441 3.423 -6.171
H 4.061 -2.617 4.264
C -2.241 -1.806 3.727
O 1.419 4.871 -7.180
C -0.312 2.553 -3.311
H 0.926 -4.864 7.933
C -2.370 -1.212 1.171
C 0.219 -2.951 7.653
H 1.495 -1.670 8.638
C -0.325 -0.332 -3.037
C -0.193 -1.118 -0.310
H 2.140 3.052 -0.577
H 2.665 5.226 -5.901
C 2.245 -2.223 3.408
H -3.958 -1.875 4.836
O 1.950 3.634 -2.287
H -1.630 -2.820 8.543
C 0.068 -2.313 4.890
C 2.118 -1.637 0.849
H 1.279 -1.114 -4.073
O -2.433 2.668 -7.608
H -1.956 3.293 -2.287
H 3.832 -1.598 -0.269
H -2.049 -1.050 -3.912
H -2.318 3.293 -9.307

Bonds of each atom but hydrogen, with their lengths:
B2: O5 2.564, C6 2.992, O22 2.570
C4: C8 2.627, H16 2.045, C19 2.635
O5: B2 2.564, H14 1.821
C6: B2 2.992, C11 2.898, O17 2.708, H23 2.073
C8: H1 2.046, C4 2.627, C12 2.635
C9: H7 2.059, H10 2.059, H18 2.056, C19 2.840
C11: C6 2.898, C12 2.841, H21 2.063, H25 2.062
C12: C8 2.635, C11 2.841, C20 2.637
C15: H3 2.046, C19 2.635, C20 2.628
O17: C6 2.708, H13 1.816
C19: C4 2.635, C9 2.840, C15 2.635
C20: C12 2.637, C15 2.628, H24 2.047
O22: B2 2.570, H26 1.814

Aromatic bonds: C4:C8, C4:C19, C8:C12, C12:C20, C15:C19, C15:C20

SMILES: Cc1ccc(C[C@@H](O)B(O)O)cc1

Atoms in the order of the SMILES: C9, C19, C4, C8, C12, C11, C6, O17, B2, O22, O5, C20, C15